## Conformers, computed (gas phase, atoms numbered as in the SMILES, hydrogens last, ±0.4 kJ/mol)

### O=C(Oc1ccno1)[C@@H](S)Oc1nnon1

| conformer | shape | relative energy (kJ/mol) |
| --- | --- | --- |
| 1 | O1-C2-O3-C4 3°; C2-O3-C4-C5 -3°; O1-C2-C9-S10 -91°; C2-C9-S10-H20 53°; C2-C9-O11-C12 66° | 0.0 |
| 2 | O1-C2-O3-C4 4°; C2-O3-C4-C5 -1°; O1-C2-C9-S10 -85°; C2-C9-S10-H20 49°; C2-C9-O11-C12 165° | 2.0 |
| 3 | O1-C2-O3-C4 1°; C2-O3-C4-C5 3°; O1-C2-C9-S10 107°; C2-C9-S10-H20 52°; C2-C9-O11-C12 161° | 3.2 |
| 4 | O1-C2-O3-C4 1°; C2-O3-C4-C5 0°; O1-C2-C9-S10 90°; C2-C9-S10-H20 58°; C2-C9-O11-C12 63° | 4.7 |

### CN[C@H]1C[C@@H](C#C[C@@H]2CC[C@@H]3C[C@@H](N(C)C)CC[C@@H]3C2)C1

| conformer | shape | relative energy (kJ/mol) |
| --- | --- | --- |
| 1 | C1-N2-C3-C4 66°; C12-C13-N14-C15 -71° | 0.0 |
| 2 | C1-N2-C3-C4 67°; C12-C13-N14-C15 -161° | 0.1 |
| 3 | C1-N2-C3-C4 -177°; C12-C13-N14-C15 -179° | 0.9 |
| 4 | C1-N2-C3-C4 -177°; C12-C13-N14-C15 72° | 2.2 |
| 5 | C1-N2-C3-C4 -177°; C12-C13-N14-C15 73° | 2.3 |

### CN[C@H]1C[C@@H](C#C[C@@H]2CC[C@@H]3C[C@H](N(C)C)CC[C@@H]3C2)C1

| conformer | shape | relative energy (kJ/mol) |
| --- | --- | --- |
| 1 | C1-N2-C3-C4 67°; C12-C13-N14-C15 59° | 0.0 |
| 2 | C1-N2-C3-C4 -177°; C12-C13-N14-C15 -75° | 1.3 |
| 3 | C1-N2-C3-C4 -177°; C12-C13-N14-C15 59° | 2.2 |
| 4 | C1-N2-C3-C4 -67°; C12-C13-N14-C15 -75° | 4.9 |
| 5 | C1-N2-C3-C4 -173°; C12-C13-N14-C15 60° | 7.1 |

### CN[C@H]1C[C@@H](C#C[C@@H]2CC[C@H]3C[C@H](N(C)C)CC[C@H]3C2)C1

| conformer | shape | relative energy (kJ/mol) |
| --- | --- | --- |
| 1 | C1-N2-C3-C4 -172°; C12-C13-N14-C15 -175° | 0.0 |
| 2 | C1-N2-C3-C4 -172°; C12-C13-N14-C15 73° | 6.0 |
| 3 | C1-N2-C3-C4 -178°; C12-C13-N14-C15 69° | 6.7 |
| 4 | C1-N2-C3-C4 -176°; C12-C13-N14-C15 -52° | 8.1 |
| 5 | C1-N2-C3-C4 74°; C12-C13-N14-C15 73° | 8.2 |